## Isomers (calculated, isolated molecules, 298.15 K)

### C10H15FO (±0.9 kJ/mol)

isomer,enthalpy above the lowest of these (kJ/mol)
C=C[C@H](OC/C=C\CF)C1CC1,7.0
C=C[C@H](OC/C=C/CF)C1CC1,0.0

### C10H14O2 (±2 kJ/mol)

isomer,enthalpy above the lowest of these (kJ/mol)
COCOCCc1ccccc1,0.0
O=C[C@H]1CC[C@@H](C2CCC2)C1=O,22.3
C#C[C@H]1CCCC[C@@H]1C(=O)OC,44.2

### C5H10O6S (±2 kJ/mol)

isomer,enthalpy above the lowest of these (kJ/mol)
CS(=O)(=O)COC(=O)[C@H](O)CO,54.4
CC(=O)OCC(O)(O)S(C)(=O)=O,0.0

### C13H24N2O3 (±1.2 kJ/mol)

isomer,enthalpy above the lowest of these (kJ/mol)
C[C@H]1COCCC[C@H](C(=O)[C@H]2C[C@H](N)CN2)[C@@H]1O,0.0
C[C@H]1COCCC[C@@H](C(=O)[C@H]2C[C@H](N)CN2)[C@@H]1O,20.0
C[C@H]1COCCC[C@H](C(=O)[C@@H]2C[C@@H](N)CN2)[C@H]1O,19.1
C[C@H]1COCCC[C@H](C(=O)[C@@H]2C[C@H](N)CN2)[C@H]1O,12.1

### C6H9NO3 (±1.9 kJ/mol)

isomer,enthalpy above the lowest of these (kJ/mol)
C=C(C)N(C(=O)O)[C@H]1CO1,123.9
CC#CN(COC)C(=O)O,178.4
O=CN(C(=O)O)C1CCC1,0.0

### C10H19NSi (±2 kJ/mol)

isomer,enthalpy above the lowest of these (kJ/mol)
C=CC(C=C)N/C=C/[Si](C)(C)C,3.9
C=C/C=C/N[C@H](C=C)[Si](C)(C)C,0.0

### C7H12ClNO3 (±0.9 kJ/mol)

isomer,enthalpy above the lowest of these (kJ/mol)
COC(=O)C/C(=N/CCCl)OC,19.0
COC(=O)C/C(=N\CCCl)OC,0.0

### C8H12O5 (±2 kJ/mol)

isomer,enthalpy above the lowest of these (kJ/mol)
COC/C=C/C(=O)OCC(=O)OC,95.0
O=C(O)[C@@H]1CC[C@@H]1C(=O)OCCO,11.7
C=C[C@H](OC(=O)CCOC)C(=O)O,54.7
COC(=O)[C@H]1C[C@@H](OC(C)=O)CO1,0.0